Calculated geometry (gas phase, Å, at the energy minimum)

12
C3H3F3O3
F 0.0849 -1.9224 -1.6324
H -0.5730 0.2898 -0.9862
C -1.0611 1.7215 1.0966
C 0.2827 0.5257 -0.3587
H -1.3418 1.8390 2.1451
F -0.1780 -2.0636 0.4881
O 1.2135 -0.5203 -0.3249
O -0.1420 0.7528 0.9814
H 0.8043 1.3990 -0.7330
O -1.5023 2.3585 0.1815
C 0.7056 -1.7644 -0.4605
F 1.7071 -2.6157 -0.3969

Structure: O=COCOC(F)(F)F

18
C8H7ClO2
C 0.5074 -0.0723 -0.0942
O -0.6884 -2.5089 1.7075
Cl -1.9212 2.6138 -2.7771
O 0.8159 -0.8884 2.1783
C -1.3136 0.2359 -1.6550
C 0.0731 2.1179 -1.0293
C -0.9881 1.5823 -1.7471
H -0.8145 -1.6339 -0.7312
H 0.3098 3.1674 -1.1194
C -0.5622 -0.5871 -0.8247
H -0.4881 -1.5837 3.5052
H 1.2936 -1.9853 0.4868
H 2.3351 -0.6004 0.8927
H 1.6467 1.6900 0.3554
H -2.1431 -0.1571 -2.2234
C -0.1884 -1.7219 2.4633
C 0.8163 1.2821 -0.2061
C 1.3097 -0.9503 0.8182

Structure: O=COCc1ccc(Cl)cc1

23
C7H13BrO2
H 0.3479 2.0062 -0.5591
C 0.1518 0.9769 -0.2362
H -1.4400 -0.7605 1.9401
O -1.0848 1.2163 2.3923
H -1.2576 2.6700 1.0395
O -1.2285 0.8422 0.0924
Br -3.3639 -0.1050 3.3642
H -0.3639 -2.1054 -1.1993
H 0.7671 0.7731 0.6454
H 2.6217 0.1283 -0.9510
C 0.5152 -1.5062 -0.9769
H 2.5585 -2.2866 -1.5776
C 1.9483 -0.1129 -1.7748
H -0.9017 -0.3559 3.6160
C -1.6194 1.6472 1.1507
C 0.4739 -0.0024 -1.3270
C 1.7466 -1.6397 -1.9004
H 0.7887 -1.6470 0.0701
H 1.4529 -1.9162 -2.9114
H -2.7072 1.6121 1.1876
H -0.1783 0.1715 -2.1838
C -1.4828 -0.0474 2.7579
H 2.2555 0.4414 -2.6586

Structure: BrCOCOCC1CCC1

26
C10H13BrO2
H 1.0415 -3.4387 -0.2779
C -0.1095 1.5245 -1.0730
H 0.1230 3.6778 1.5359
H 1.2598 0.0140 0.6210
H -1.0077 -1.9084 0.1970
C -0.8214 -1.7793 -0.8718
H -1.2982 -0.4052 -2.4350
H -1.1689 -2.6715 -1.4008
C -1.5304 -0.5360 -1.3779
C -1.2292 2.0130 1.4203
H 2.3866 -2.3150 -0.6869
C -0.2223 2.8446 0.9408
Br 3.6758 -0.4224 0.9800
O 1.3505 -2.0016 1.0634
C -1.6693 0.9397 0.6536
H 0.3387 1.3244 -2.0369
H 1.1204 3.2381 -0.6876
C 1.7400 -0.6989 1.2834
C 0.3348 2.5991 -0.3095
H -2.6067 -0.6937 -1.2907
C -1.1132 0.6809 -0.5993
H -2.4517 0.2938 1.0328
H 1.5829 -0.4724 2.3291
C 1.3745 -2.4004 -0.2949
O 0.5721 -1.6071 -1.1035
H -1.6720 2.2009 2.3883

Structure: BrCOCOCCc1ccccc1

23
C9H12O2
C 1.8872 -2.0721 -1.5839
H 1.0826 -0.4543 0.4525
H 3.1859 -3.9226 -1.4251
C -1.4606 -1.9699 0.8790
O 0.5141 1.2004 -0.6516
C -1.5669 1.5133 1.5120
C 0.5041 2.0215 0.4798
H -1.9262 0.8639 -0.5147
H 1.2629 -0.3368 -2.5876
C 1.3321 0.0509 -0.4807
C -1.8052 -0.8282 0.7040
H 2.3856 0.3466 -0.4556
O -0.1548 1.4589 1.5755
H -1.8864 2.5357 1.2832
H 0.0087 -1.1452 -1.6504
H 1.5234 2.2162 0.8200
C 2.5792 -3.0546 -1.4924
H -3.2836 0.6507 0.5874
C 1.0632 -0.8689 -1.6574
H -1.9101 1.2583 2.5121
H 0.0170 2.9489 0.1700
H -1.1532 -2.9750 1.0287
C -2.1991 0.5621 0.4952

Structure: C#CCCOCOCCC#C

22
C7H12O3
C -0.1149 -2.2793 -1.4230
C 1.2469 3.1125 2.5125
C 0.1427 -1.2382 -2.4949
H -1.6141 0.5522 0.0884
H 1.1781 0.0248 -1.4697
O 0.4220 0.2353 0.2327
H -0.8361 -3.0054 -1.7956
H -0.9747 0.8017 2.4997
C -0.8455 1.6256 1.7968
H 2.0844 3.7029 2.7889
C -0.7082 1.0878 0.3767
H 0.8204 -2.7966 -1.1893
H -0.7442 -0.6028 -2.5918
O 1.3093 -0.4739 -2.2865
C 0.1784 -1.0970 0.6255
H 1.1591 -1.5735 0.6477
H -0.5531 1.9116 -0.3165
H -1.7562 2.2250 1.8479
C 0.2985 2.4385 2.2006
H -0.2834 -1.1195 1.6127
O -0.6935 -1.7722 -0.2214
H 0.2842 -1.7596 -3.4416

Structure: C#CCCOCOCCO